## Bond strengths (calculated, gas phase, 298.15 K, machine-learned potential, ±2 kJ/mol)

### CC(C)c1nccs1

{"bond": "C-C", "radicals_formed": "[CH3] + C[CH]c1nccs1", "bond_dissociation_enthalpy_kj_per_mol": 315}
{"bond": "C-C", "radicals_formed": "C[CH]C + [c]1nccs1", "bond_dissociation_enthalpy_kj_per_mol": 429}
{"bond": "C-H", "radicals_formed": "[CH2]C(C)c1nccs1 + [H]", "bond_dissociation_enthalpy_kj_per_mol": 426}
{"bond": "C-H", "radicals_formed": "C[C](C)c1nccs1 + [H]", "bond_dissociation_enthalpy_kj_per_mol": 348}
{"bond": "C-H", "radicals_formed": "CC(C)c1n[c]cs1 + [H]", "bond_dissociation_enthalpy_kj_per_mol": 477}
{"bond": "C-H", "radicals_formed": "CC(C)c1nc[c]s1 + [H]", "bond_dissociation_enthalpy_kj_per_mol": 496}

### CCc1csc(Br)n1

{"bond": "C-C", "radicals_formed": "[CH3] + [CH2]c1csc(Br)n1", "bond_dissociation_enthalpy_kj_per_mol": 329}
{"bond": "C-C", "radicals_formed": "[CH2]C + Brc1n[c]cs1", "bond_dissociation_enthalpy_kj_per_mol": 446}
{"bond": "C-Br", "radicals_formed": "CCc1cs[c]n1 + [Br]", "bond_dissociation_enthalpy_kj_per_mol": 328}
{"bond": "C-H", "radicals_formed": "[CH2]Cc1csc(Br)n1 + [H]", "bond_dissociation_enthalpy_kj_per_mol": 427}
{"bond": "C-H", "radicals_formed": "C[CH]c1csc(Br)n1 + [H]", "bond_dissociation_enthalpy_kj_per_mol": 367}
{"bond": "C-H", "radicals_formed": "CCc1[c]sc(Br)n1 + [H]", "bond_dissociation_enthalpy_kj_per_mol": 495}

### CCc1csc(C#N)n1

{"bond": "C-C", "radicals_formed": "[CH3] + [CH2]c1csc(C#N)n1", "bond_dissociation_enthalpy_kj_per_mol": 334}
{"bond": "C-C", "radicals_formed": "[CH2]C + N#Cc1n[c]cs1", "bond_dissociation_enthalpy_kj_per_mol": 449}
{"bond": "C-C", "radicals_formed": "CCc1cs[c]n1 + [C]#N", "bond_dissociation_enthalpy_kj_per_mol": 535}
{"bond": "C-H", "radicals_formed": "[CH2]Cc1csc(C#N)n1 + [H]", "bond_dissociation_enthalpy_kj_per_mol": 428}
{"bond": "C-H", "radicals_formed": "C[CH]c1csc(C#N)n1 + [H]", "bond_dissociation_enthalpy_kj_per_mol": 371}
{"bond": "C-H", "radicals_formed": "CCc1[c]sc(C#N)n1 + [H]", "bond_dissociation_enthalpy_kj_per_mol": 497}

### CCc1csc(C(=O)O)n1

{"bond": "C-C", "radicals_formed": "[CH3] + [CH2]c1csc(C(=O)O)n1", "bond_dissociation_enthalpy_kj_per_mol": 333}
{"bond": "C-C", "radicals_formed": "[CH2]C + O=C(O)c1n[c]cs1", "bond_dissociation_enthalpy_kj_per_mol": 449}
{"bond": "C-C", "radicals_formed": "CCc1cs[c]n1 + O=[C]O", "bond_dissociation_enthalpy_kj_per_mol": 436}
{"bond": "C-O", "radicals_formed": "CCc1csc([C]=O)n1 + [OH]", "bond_dissociation_enthalpy_kj_per_mol": 462}
{"bond": "C-H", "radicals_formed": "[CH2]Cc1csc(C(=O)O)n1 + [H]", "bond_dissociation_enthalpy_kj_per_mol": 427}
{"bond": "C-H", "radicals_formed": "C[CH]c1csc(C(=O)O)n1 + [H]", "bond_dissociation_enthalpy_kj_per_mol": 371}
{"bond": "C-H", "radicals_formed": "CCc1[c]sc(C(=O)O)n1 + [H]", "bond_dissociation_enthalpy_kj_per_mol": 497}
{"bond": "O-H", "radicals_formed": "CCc1csc(C([O])=O)n1 + [H]", "bond_dissociation_enthalpy_kj_per_mol": 471}

### CCc1csc(C(C)C)n1

{"bond": "C-C", "radicals_formed": "[CH3] + [CH2]c1csc(C(C)C)n1", "bond_dissociation_enthalpy_kj_per_mol": 328}
{"bond": "C-C", "radicals_formed": "[CH2]C + CC(C)c1n[c]cs1", "bond_dissociation_enthalpy_kj_per_mol": 442}
{"bond": "C-C", "radicals_formed": "CCc1cs[c]n1 + C[CH]C", "bond_dissociation_enthalpy_kj_per_mol": 428}
{"bond": "C-C", "radicals_formed": "C[CH]c1nc(CC)cs1 + [CH3]", "bond_dissociation_enthalpy_kj_per_mol": 314}
{"bond": "C-H", "radicals_formed": "[CH2]Cc1csc(C(C)C)n1 + [H]", "bond_dissociation_enthalpy_kj_per_mol": 427}
{"bond": "C-H", "radicals_formed": "C[CH]c1csc(C(C)C)n1 + [H]", "bond_dissociation_enthalpy_kj_per_mol": 367}
{"bond": "C-H", "radicals_formed": "CCc1[c]sc(C(C)C)n1 + [H]", "bond_dissociation_enthalpy_kj_per_mol": 495}
{"bond": "C-H", "radicals_formed": "CCc1csc([C](C)C)n1 + [H]", "bond_dissociation_enthalpy_kj_per_mol": 347}
{"bond": "C-H", "radicals_formed": "[CH2]C(C)c1nc(CC)cs1 + [H]", "bond_dissociation_enthalpy_kj_per_mol": 426}

### CCc1csc(C2CC2)n1

{"bond": "C-C", "radicals_formed": "[CH3] + [CH2]c1csc(C2CC2)n1", "bond_dissociation_enthalpy_kj_per_mol": 327}
{"bond": "C-C", "radicals_formed": "[CH2]C + [c]1csc(C2CC2)n1", "bond_dissociation_enthalpy_kj_per_mol": 442}
{"bond": "C-C", "radicals_formed": "CCc1cs[c]n1 + [CH]1CC1", "bond_dissociation_enthalpy_kj_per_mol": 479}
{"bond": "C-H", "radicals_formed": "[CH2]Cc1csc(C2CC2)n1 + [H]", "bond_dissociation_enthalpy_kj_per_mol": 427}
{"bond": "C-H", "radicals_formed": "C[CH]c1csc(C2CC2)n1 + [H]", "bond_dissociation_enthalpy_kj_per_mol": 367}
{"bond": "C-H", "radicals_formed": "CCc1[c]sc(C2CC2)n1 + [H]", "bond_dissociation_enthalpy_kj_per_mol": 495}
{"bond": "C-H", "radicals_formed": "CCc1csc([C]2CC2)n1 + [H]", "bond_dissociation_enthalpy_kj_per_mol": 412}
{"bond": "C-H", "radicals_formed": "CCc1csc(C2[CH]C2)n1 + [H]", "bond_dissociation_enthalpy_kj_per_mol": 456}

### CCc1csc(CC)n1

{"bond": "C-C", "radicals_formed": "[CH3] + [CH2]c1csc(CC)n1", "bond_dissociation_enthalpy_kj_per_mol": 328}
{"bond": "C-C", "radicals_formed": "[CH2]C + CCc1n[c]cs1", "bond_dissociation_enthalpy_kj_per_mol": 442}
{"bond": "C-C", "radicals_formed": "CCc1cs[c]n1 + [CH2]C", "bond_dissociation_enthalpy_kj_per_mol": 431}
{"bond": "C-C", "radicals_formed": "[CH2]c1nc(CC)cs1 + [CH3]", "bond_dissociation_enthalpy_kj_per_mol": 321}
{"bond": "C-H", "radicals_formed": "[CH2]Cc1csc(CC)n1 + [H]", "bond_dissociation_enthalpy_kj_per_mol": 429}
{"bond": "C-H", "radicals_formed": "C[CH]c1csc(CC)n1 + [H]", "bond_dissociation_enthalpy_kj_per_mol": 367}
{"bond": "C-H", "radicals_formed": "CCc1[c]sc(CC)n1 + [H]", "bond_dissociation_enthalpy_kj_per_mol": 495}
{"bond": "C-H", "radicals_formed": "C[CH]c1nc(CC)cs1 + [H]", "bond_dissociation_enthalpy_kj_per_mol": 357}
{"bond": "C-H", "radicals_formed": "[CH2]Cc1nc(CC)cs1 + [H]", "bond_dissociation_enthalpy_kj_per_mol": 428}

### CCc1csc(Cl)n1

{"bond": "C-C", "radicals_formed": "[CH3] + [CH2]c1csc(Cl)n1", "bond_dissociation_enthalpy_kj_per_mol": 328}
{"bond": "C-C", "radicals_formed": "[CH2]C + Clc1n[c]cs1", "bond_dissociation_enthalpy_kj_per_mol": 446}
{"bond": "C-Cl", "radicals_formed": "CCc1cs[c]n1 + [Cl]", "bond_dissociation_enthalpy_kj_per_mol": 389}
{"bond": "C-H", "radicals_formed": "[CH2]Cc1csc(Cl)n1 + [H]", "bond_dissociation_enthalpy_kj_per_mol": 427}
{"bond": "C-H", "radicals_formed": "C[CH]c1csc(Cl)n1 + [H]", "bond_dissociation_enthalpy_kj_per_mol": 367}
{"bond": "C-H", "radicals_formed": "CCc1[c]sc(Cl)n1 + [H]", "bond_dissociation_enthalpy_kj_per_mol": 495}